**Proton affinities, computed (gas phase, 298.15 K, from a machine-learned potential, ±0.02 eV)**

N#CCCC(CO)B(O)O

| ion formed | atom | proton affinity (eV) |
| --- | --- | --- |
| N#CCCC(C[OH2+])B(O)O | O | 8.862 |
| [NH+]#CCCC(CO)B(O)O | N | 8.542 |
| N#CCCC(CO)B(O)[OH2+] | O | 8.526 |

N#Cc1ccc(CC(CO)C2CO2)cc1

| ion formed | atom | proton affinity (eV) |
| --- | --- | --- |
| N#Cc1ccc(CC(CO)C2C[OH+]2)cc1 | O | 8.774 |
| [NH+]#Cc1ccc(CC(CO)C2CO2)cc1 | N | 8.609 |